## Computed conformers (gas phase, atoms numbered as in the SMILES, hydrogens last, from a machine-learned potential, ±0.4 kJ/mol)

### C[C@@H]1CC[C@@H]2CC[C@@H]3CC[C@H](NC(=O)[C@@H]4CCSCN4)[C@]23C1

| conformer | shape | ΔE (kJ/mol) |
| --- | --- | --- |
| 1 | C10-C11-N12-C13 121°; C11-N12-C13-O14 -1°; N12-C13-C15-C16 150°; hydrogen bond N12-H···N20 2.14 Å | 0.00 |
| 2 | C10-C11-N12-C13 117°; C11-N12-C13-O14 7°; N12-C13-C15-C16 -102° | 10.07 |

### C[C@@H]1CC[C@@H]2CC[C@H]3CC[C@@H](NC(=O)[C@@H]4CCSCN4)[C@@]23C1

| conformer | shape | ΔE (kJ/mol) |
| --- | --- | --- |
| 1 | C10-C11-N12-C13 -133°; C11-N12-C13-O14 -1°; N12-C13-C15-C16 151°; C1 on C2 equatorial; C6 on C5 axial; C11 on C21 axial; C8 on C21 equatorial; C13 on C15 equatorial | 0.00 |
| 2 | C10-C11-N12-C13 -149°; C11-N12-C13-O14 0°; N12-C13-C15-C16 152° | 2.15 |
| 3 | C10-C11-N12-C13 45°; C11-N12-C13-O14 0°; N12-C13-C15-C16 149°; C1 on C2 equatorial; C6 on C5 axial; C11 on C21 axial; C8 on C21 equatorial; C13 on C15 equatorial; hydrogen bond N12-H···N20 2.11 Å | 13.35 |

### C[C@@H]1CC[C@@H]2CCC[C@@H](P(C)C)[C@H]2C1

| conformer | shape | ΔE (kJ/mol) |
| --- | --- | --- |
| 1 | C8-C9-P10-C11 -44°; C1 on C2 axial; C6 on C5 equatorial; C9 on C13 equatorial; C4 on C5 equatorial; P10 on C9 axial; C14 on C13 equatorial | 0.00 |
| 2 | C8-C9-P10-C11 -71°; C1 on C2 axial; C6 on C5 equatorial; C9 on C13 equatorial; C4 on C5 equatorial; P10 on C9 axial; C14 on C13 equatorial | 11.73 |
| 3 | C8-C9-P10-C11 -154°; C1 on C2 axial; C6 on C5 equatorial; C9 on C13 equatorial; C4 on C5 equatorial; P10 on C9 axial; C14 on C13 equatorial | 16.82 |
| 4 | C8-C9-P10-C11 -56° | 20.51 |
| 5 | C8-C9-P10-C11 -50° | 22.42 |

### C[C@@H]1CC[C@@H]2CCC[C@H](P(C)C)[C@H]2C1

| conformer | shape | ΔE (kJ/mol) |
| --- | --- | --- |
| 1 | C8-C9-P10-C11 142°; C1 on C2 axial; C6 on C5 equatorial; C9 on C13 equatorial; C4 on C5 equatorial; P10 on C9 equatorial; C14 on C13 equatorial | 0.00 |
| 2 | C8-C9-P10-C11 -97°; C1 on C2 axial; C6 on C5 equatorial; C9 on C13 equatorial; C4 on C5 equatorial; P10 on C9 equatorial; C14 on C13 equatorial | 9.60 |
| 3 | C8-C9-P10-C11 -49° | 18.11 |
| 4 | C8-C9-P10-C11 -41° | 21.33 |

### C[C@@H]1CC[C@@H]2CCC[C@]2(C(=O)Nc2nnon2)[C@H]1N(C)N

| conformer | shape | ΔE (kJ/mol) |
| --- | --- | --- |
| 1 | C8-C9-C10-O11 61°; C9-C10-N12-C13 178°; C10-N12-C13-N14 -169°; C9-C18-N19-C20 -131°; C18-N19-N21-H42 88°; C1 on C2 equatorial; C6 on C5 axial; C8 on C9 equatorial; C10 on C9 axial; N19 on C18 equatorial | 0.00 |
| 2 | C8-C9-C10-O11 127°; C9-C10-N12-C13 177°; C10-N12-C13-N14 172°; C9-C18-N19-C20 -128°; C18-N19-N21-H42 44°; C1 on C2 equatorial; C6 on C5 axial; C8 on C9 equatorial; C10 on C9 axial; N19 on C18 equatorial | 7.16 |
| 3 | C8-C9-C10-O11 134°; C9-C10-N12-C13 -173°; C10-N12-C13-N14 160°; C9-C18-N19-C20 99°; C18-N19-N21-H42 75°; C1 on C2 equatorial; C6 on C5 axial; C8 on C9 equatorial; C10 on C9 axial; N19 on C18 equatorial | 9.85 |
| 4 | C8-C9-C10-O11 123°; C9-C10-N12-C13 -173°; C10-N12-C13-N14 165°; C9-C18-N19-C20 116°; C18-N19-N21-H42 74° | 19.12 |
| 5 | C8-C9-C10-O11 119°; C9-C10-N12-C13 -171°; C10-N12-C13-N14 -58°; C9-C18-N19-C20 77°; C18-N19-N21-H42 153° | 21.52 |

### C[C@@H]1CC[C@H]2CCC[C@@]2(C(=O)Nc2nnon2)[C@H]1N(C)N

| conformer | shape | ΔE (kJ/mol) |
| --- | --- | --- |
| 1 | C8-C9-C10-O11 -114°; C9-C10-N12-C13 174°; C10-N12-C13-N14 -163°; C9-C18-N19-C20 -137°; C18-N19-N21-H42 93°; C1 on C2 equatorial; C6 on C5 equatorial; C8 on C9 axial; C10 on C9 equatorial; N19 on C18 equatorial | 0.00 |
| 2 | C8-C9-C10-O11 -118°; C9-C10-N12-C13 174°; C10-N12-C13-N14 53°; C9-C18-N19-C20 -136°; C18-N19-N21-H42 47°; C1 on C2 equatorial; C6 on C5 equatorial; C8 on C9 axial; C10 on C9 equatorial; N19 on C18 equatorial | 5.92 |
| 3 | C8-C9-C10-O11 20°; C9-C10-N12-C13 -164°; C10-N12-C13-N14 25°; C9-C18-N19-C20 59°; C18-N19-N21-H42 -144°; C1 on C2 equatorial; C6 on C5 equatorial; C8 on C9 axial; C10 on C9 equatorial; N19 on C18 equatorial | 14.44 |
| 4 | C8-C9-C10-O11 3°; C9-C10-N12-C13 -173°; C10-N12-C13-N14 -48°; C9-C18-N19-C20 -141°; C18-N19-N21-H42 -144°; C1 on C2 equatorial; C6 on C5 equatorial; C8 on C9 axial; C10 on C9 equatorial; N19 on C18 equatorial | 19.73 |
| 5 | C8-C9-C10-O11 1°; C9-C10-N12-C13 177°; C10-N12-C13-N14 47°; C9-C18-N19-C20 -139°; C18-N19-N21-H42 40°; C1 on C2 equatorial; C6 on C5 equatorial; C8 on C9 axial; C10 on C9 equatorial; N19 on C18 equatorial | 25.25 |